Conformers (calculated, isolated molecules, atoms numbered as in the SMILES, hydrogens last, ±0.4 kJ/mol)

**C=C[C@H](C#CC)N/C=C\Br**

conformer: shape, relative energy (kJ/mol)
1: C1-C2-C3-C4 0°; C2-C3-N7-C8 -167°; C3-N7-C8-C9 -150°, 0.0
2: C1-C2-C3-C4 -1°; C2-C3-N7-C8 66°; C3-N7-C8-C9 151°, 0.5
3: C1-C2-C3-C4 128°; C2-C3-N7-C8 72°; C3-N7-C8-C9 -151°, 3.2
4: C1-C2-C3-C4 -123°; C2-C3-N7-C8 -61°; C3-N7-C8-C9 154°, 4.9
5: C1-C2-C3-C4 -117°; C2-C3-N7-C8 -171°; C3-N7-C8-C9 -149°, 7.2

**CN(C)/C=C/CCC#N**

1: C1-N2-C4-C5 -146°; C4-C5-C6-C7 -109°; C5-C6-C7-C8 64°, 0.0
2: C1-N2-C4-C5 8°; C4-C5-C6-C7 -111°; C5-C6-C7-C8 -59°, 0.4
3: C1-N2-C4-C5 -9°; C4-C5-C6-C7 -121°; C5-C6-C7-C8 -60°, 0.5
4: C1-N2-C4-C5 8°; C4-C5-C6-C7 -111°; C5-C6-C7-C8 -178°, 1.2
5: C1-N2-C4-C5 9°; C4-C5-C6-C7 119°; C5-C6-C7-C8 178°, 1.3

**CN(C)/C=C\CCC#N**

1: C1-N2-C4-C5 143°; C4-C5-C6-C7 -96°; C5-C6-C7-C8 65°, 0.0
2: C1-N2-C4-C5 -152°; C4-C5-C6-C7 -93°; C5-C6-C7-C8 -178°, 2.4
3: C1-N2-C4-C5 -25°; C4-C5-C6-C7 -76°; C5-C6-C7-C8 179°, 3.0
4: C1-N2-C4-C5 170°; C4-C5-C6-C7 66°; C5-C6-C7-C8 64°, 6.2